**Conformers, computed (gas phase, atoms numbered as in the SMILES, hydrogens last, ±0.004 eV)**

C=C(C#CC)/C=C\c1ccc(OC)cc1

{"conformer": "1", "shape": "C1-C2-C6-C7 -164°; C6-C7-C8-C9 45°; C10-C11-O12-C13 0°", "relative_energy_ev": 0.000}
{"conformer": "2", "shape": "C1-C2-C6-C7 -163°; C6-C7-C8-C9 -136°; C10-C11-O12-C13 -179°", "relative_energy_ev": 0.007}
{"conformer": "3", "shape": "C1-C2-C6-C7 -47°; C6-C7-C8-C9 -39°; C10-C11-O12-C13 180°", "relative_energy_ev": 0.067}
{"conformer": "4", "shape": "C1-C2-C6-C7 47°; C6-C7-C8-C9 -142°; C10-C11-O12-C13 180°", "relative_energy_ev": 0.070}
{"conformer": "5", "shape": "C1-C2-C6-C7 -47°; C6-C7-C8-C9 142°; C10-C11-O12-C13 -180°", "relative_energy_ev": 0.070}

C=C(C#CC)/C=C/c1ccco1

{"conformer": "1", "shape": "C1-C2-C6-C7 180°; C6-C7-C8-C9 -180°", "relative_energy_ev": 0.000}
{"conformer": "2", "shape": "C1-C2-C6-C7 180°; C6-C7-C8-C9 0°", "relative_energy_ev": 0.057}
{"conformer": "3", "shape": "C1-C2-C6-C7 -34°; C6-C7-C8-C9 176°", "relative_energy_ev": 0.156}
{"conformer": "4", "shape": "C1-C2-C6-C7 -31°; C6-C7-C8-C9 -6°", "relative_energy_ev": 0.207}

C=C(C#CC)/C=C\c1ccco1

{"conformer": "1", "shape": "C1-C2-C6-C7 157°; C6-C7-C8-C9 -26°", "relative_energy_ev": 0.000}
{"conformer": "2", "shape": "C1-C2-C6-C7 -52°; C6-C7-C8-C9 -6°", "relative_energy_ev": 0.034}
{"conformer": "3", "shape": "C1-C2-C6-C7 -53°; C6-C7-C8-C9 -5°", "relative_energy_ev": 0.034}
{"conformer": "4", "shape": "C1-C2-C6-C7 -47°; C6-C7-C8-C9 176°", "relative_energy_ev": 0.050}
{"conformer": "5", "shape": "C1-C2-C6-C7 -48°; C6-C7-C8-C9 176°", "relative_energy_ev": 0.050}

C=C(C#N)/C=C\C(N)=O

{"conformer": "1", "shape": "C1-C2-C5-C6 -41°; C5-C6-C7-N8 -75°; C6-C7-N8-H14 5°", "relative_energy_ev": 0.000}
{"conformer": "2", "shape": "C1-C2-C5-C6 155°; C5-C6-C7-N8 146°; C6-C7-N8-H14 -20°", "relative_energy_ev": 0.008}
{"conformer": "3", "shape": "C1-C2-C5-C6 -162°; C5-C6-C7-N8 -129°; C6-C7-N8-H14 171°", "relative_energy_ev": 0.010}
{"conformer": "4", "shape": "C1-C2-C5-C6 -177°; C5-C6-C7-N8 -84°; C6-C7-N8-H14 20°", "relative_energy_ev": 0.011}
{"conformer": "5", "shape": "C1-C2-C5-C6 -179°; C5-C6-C7-N8 78°; C6-C7-N8-H14 -170°", "relative_energy_ev": 0.011}

C=C(C#N)/C=C/CC#N

{"conformer": "1", "shape": "C1-C2-C5-C6 -180°; C5-C6-C7-C8 0°", "relative_energy_ev": 0.000}
{"conformer": "2", "shape": "C1-C2-C5-C6 179°; C5-C6-C7-C8 121°", "relative_energy_ev": 0.074}
{"conformer": "3", "shape": "C1-C2-C5-C6 -40°; C5-C6-C7-C8 -3°", "relative_energy_ev": 0.184}
{"conformer": "4", "shape": "C1-C2-C5-C6 -37°; C5-C6-C7-C8 -121°", "relative_energy_ev": 0.200}
{"conformer": "5", "shape": "C1-C2-C5-C6 -34°; C5-C6-C7-C8 126°", "relative_energy_ev": 0.213}

C=C(C#N)/C=C\CC#N

{"conformer": "1", "shape": "C1-C2-C5-C6 174°; C5-C6-C7-C8 -148°", "relative_energy_ev": 0.000}
{"conformer": "2", "shape": "C1-C2-C5-C6 -171°; C5-C6-C7-C8 138°", "relative_energy_ev": 0.001}
{"conformer": "3", "shape": "C1-C2-C5-C6 46°; C5-C6-C7-C8 -99°", "relative_energy_ev": 0.034}
{"conformer": "4", "shape": "C1-C2-C5-C6 -43°; C5-C6-C7-C8 -140°", "relative_energy_ev": 0.074}